## Calculated reaction thermochemistry (isolated molecules, 298.15 K, machine-learned potential, ±0.6 kcal/mol)

| reaction | heat of reaction (kcal/mol) |
| --- | --- |
| C=CCC(Br)N=O → C=CC=CN=O + hydrogen bromide (Br) | 7.2 |
| C=CCC(Br)N=O + water (O) → CC(O)CC(Br)N=O | -13.1 |
| C=CCC(Br)N=O + hydrogen bromide (Br) → CC(Br)CC(Br)N=O | -19.0 |
| C=CCC(Br)N=O + hydrogen ([H][H]) → CCCC(Br)N=O | -30.6 |
| C=CCC(Br)N=O + hydrogen bromide (Br) → O=NC(Br)CCCBr | -16.9 |
| C=CCC(Br)N=O + chlorine (ClCl) → C=CC(Cl)C(Br)N=O + hydrogen chloride (Cl) | -27.4 |
| C=CCC(Br)N=O + bromine (BrBr) → O=NC(Br)CC(Br)CBr | -27.8 |
| C=CCC(Br)N=O + methane (C) → propene (C=CC) + CC(Br)N=O | 2.1 |
| C=C(C)C1NC1[N+](=O)[O-] + water (O) → CC(CO)C1NC1[N+](=O)[O-] | -7.5 |
| C=C(C)C1NC1[N+](=O)[O-] + chlorine (ClCl) → C=C(CCl)C1NC1[N+](=O)[O-] + hydrogen chloride (Cl) | -26.6 |
| C=C(C)C1NC1[N+](=O)[O-] + 1,3-butadiene (C=CC=C) → CC1(C2NC2[N+](=O)[O-])CC=CCC1 | -39.1 |
| C=C(C)C1NC1[N+](=O)[O-] + hydrogen ([H][H]) → CC(C)C1NC1[N+](=O)[O-] | -29.1 |
| C=C(C)C1NC1[N+](=O)[O-] + water (O) → CC(C)(O)C1NC1[N+](=O)[O-] | -15.3 |
| C=C(C)C1NC1[N+](=O)[O-] + hydrogen bromide (Br) → CC(C)(Br)C1NC1[N+](=O)[O-] | -17.9 |
| C=C(C)C1NC1[N+](=O)[O-] + hydrogen bromide (Br) → CC(CBr)C1NC1[N+](=O)[O-] | -15.1 |
| C=C(C)C1NC1[N+](=O)[O-] + 3 hydrogen ([H][H]) → C=C(C)C1NC1N + 2 water (O) | -106.0 |
| CCC(CSC)C(=O)O → CCCCSC + carbon dioxide (O=C=O) | -5.5 |
| CCC(CSC)C(=O)O + methane (C) → propane (CCC) + CSCCC(=O)O | 4.3 |
| CCC(CSC)C(=O)O + chlorine (ClCl) → CSCC(CCCl)C(=O)O + hydrogen chloride (Cl) | -27.7 |
| CCC(CSC)C(=O)O + chlorine (ClCl) → CCC(Cl)(CSC)C(=O)O + hydrogen chloride (Cl) | -27.4 |
| CCC(CSC)C(=O)O + methylamine (CN) → CCC(CSC)C(=O)NC + water (O) | -7.0 |
| CCC(CSC)C(=O)O + hydrogen peroxide (OO) → CCC(CS(C)=O)C(=O)O + water (O) | -52.9 |
| CCC(CSC)C(=O)O + methanol (CO) → CCC(CSC)C(=O)OC + water (O) | -5.5 |
| C=CCN1C=CC=CC1 + methane (C) → propene (C=CC) + CN1C=CC=CC1 | 3.1 |
| C=CCN1C=CC=CC1 + hydrogen bromide (Br) → C=CCN1CC=CCC1Br | -17.9 |
| C=CCN1C=CC=CC1 + ethylene (C=C) → C=CCN1CC2C=CC1CC2 | -27.6 |
| C=CCN1C=CC=CC1 + chlorine (ClCl) → C=CC(Cl)N1C=CC=CC1 + hydrogen chloride (Cl) | -33.3 |
| C=CCN1C=CC=CC1 + hydrogen bromide (Br) → C=CCN1C=CCC(Br)C1 | -15.2 |
| C=CCN1C=CC=CC1 + 1,3-butadiene (C=CC=C) → C1=CCN(CC2CC=CCC2)C=C1 | -40.5 |
| C=CCN1C=CC=CC1 + hydrogen ([H][H]) → CCCN1C=CC=CC1 | -30.7 |
| C=CCN1C=CC=CC1 + hydrogen chloride (Cl) → C=CCN1CC=CC(Cl)C1 | -8.8 |